Geometry (calculated, isolated molecules, Å, at the energy minimum)

24
C10H8FNO4
C -0.264 1.132 0.704
C -2.532 0.142 1.926
C 1.025 -0.109 -1.881
F -3.636 -0.334 2.523
H -1.241 -0.700 3.405
C -1.520 1.365 0.151
H 0.731 2.374 -0.731
O 2.028 -3.420 -1.089
C 1.475 -1.504 -2.274
N 1.324 -2.431 -1.117
H -1.603 1.929 -0.768
H 0.809 0.180 2.302
C -1.300 -0.117 2.499
H 2.518 -1.527 -2.572
O 0.463 -2.134 -0.299
C -0.165 0.382 1.875
C 1.690 0.483 -0.634
H -3.650 1.049 0.349
H 0.835 -1.881 -3.066
H 1.681 2.076 0.744
O 0.273 0.539 -2.564
C 0.991 1.637 0.027
C -2.668 0.874 0.762
O 2.737 -0.003 -0.271
SMILES: O=C(Cc1ccc(F)cc1)C(=O)C[N+](=O)[O-]

31
C13H13NO4
C 0.484 -2.473 0.543
H -0.788 2.821 2.038
C -0.922 2.604 0.980
H 1.611 3.253 1.892
C 1.292 1.250 0.987
H -1.377 3.463 0.487
H 1.838 0.563 0.358
C -1.830 1.413 0.871
C -1.180 -1.218 -0.684
H -3.157 -0.842 0.057
C 1.297 -2.430 -0.578
H 0.382 2.254 -0.758
O -2.231 0.763 1.811
H -2.983 -0.625 -1.707
N 2.615 -3.077 -0.524
O 2.936 -3.621 0.522
O 3.310 -3.029 -1.528
H 2.493 2.999 0.319
H 0.827 -2.975 1.433
H -0.651 -0.682 -2.695
C 0.913 -1.798 -1.751
C 1.682 2.702 0.966
C -0.332 -1.188 -1.793
C -0.759 -1.857 0.482
C -2.504 -0.494 -0.740
H 1.580 -1.791 -2.598
C -2.225 0.980 -0.550
H -1.405 -1.863 1.349
O -2.269 1.797 -1.440
H 0.953 0.838 1.927
C 0.400 2.264 0.322
SMILES: O=C(Cc1ccc([N+](=O)[O-])cc1)C(=O)CC1CC1

29
C13H14O2
H -2.753 -2.233 1.553
H 2.740 1.380 0.713
H -0.215 3.245 2.057
H -0.714 -0.247 -2.487
C -2.462 -0.341 -1.241
O 2.516 -1.144 0.542
C 0.566 2.523 1.880
O 1.811 0.653 -2.252
H -0.877 0.839 1.648
C 0.172 1.091 1.642
H -3.024 0.355 -1.848
H 1.486 2.704 2.416
H 1.285 -2.894 -0.835
C 0.681 1.934 0.505
C -3.038 -0.896 -0.102
C -0.429 -1.582 -0.834
C 1.916 0.521 -1.052
H 0.830 0.324 2.023
H 2.429 2.529 -0.617
H -0.440 -2.821 0.917
H 1.173 -1.808 -2.248
C 2.049 1.660 -0.083
C 1.878 -0.897 -0.455
C -2.310 -1.795 0.670
H -4.048 -0.633 0.178
C -1.164 -0.683 -1.605
C -1.010 -2.131 0.309
C 1.009 -1.900 -1.176
H -0.060 2.250 -0.218
SMILES: O=C(Cc1ccccc1)C(=O)CC1CC1

24
C10H10O4
H 1.630 1.575 1.020
O -1.649 -1.108 0.929
C 0.831 0.173 -1.735
C 0.625 1.968 0.921
H 0.135 -2.483 -1.499
O 1.820 -0.523 -1.755
O 0.541 3.245 0.277
C 0.051 2.103 -0.416
H 1.879 2.000 -1.528
C -1.324 -0.970 2.243
C -0.551 -0.491 -1.827
O -1.451 0.084 -2.393
H 1.411 -2.252 0.982
C -0.062 -1.405 2.471
C -0.564 -1.656 0.310
H 0.447 -1.416 3.418
C -0.678 -1.843 -1.163
H -0.026 1.838 1.775
H -2.092 -0.564 2.875
C 0.439 -1.848 1.204
H 0.409 2.104 -2.529
H -1.639 -2.276 -1.433
H -1.027 2.071 -0.518
C 0.846 1.673 -1.628
SMILES: O=C(Cc1ccco1)C(=O)C[C@H]1CO1

26
C12H10O4
O -2.025 -1.298 -1.996
H 3.268 0.229 -0.435
C 0.345 2.403 1.830
C 0.664 -1.979 0.293
O 0.897 -2.207 1.457
C -1.644 -0.108 -0.147
H 1.373 0.698 2.898
C -2.696 -0.120 -2.109
C 1.672 -1.163 -0.533
C -0.559 -2.461 -0.442
H -2.906 1.629 -0.839
C 1.642 0.935 0.758
C 0.383 2.705 0.509
O 1.786 -1.378 -1.715
O 1.167 1.821 -0.162
H -0.192 2.940 2.591
C 1.167 1.241 1.993
H -0.063 3.480 -0.085
H -0.248 -2.946 -1.367
H 2.967 -0.662 1.081
H -3.256 0.014 -3.016
H -1.263 0.184 0.817
C -2.500 0.649 -1.012
C -1.393 -1.276 -0.791
H -1.089 -3.173 0.189
C 2.503 -0.158 0.235
SMILES: O=C(Cc1ccco1)C(=O)Cc1ccco1

24
C10H10O3S
O 2.995 -1.773 2.575
H 2.249 -3.727 2.188
H -4.038 1.617 0.832
C 0.735 -0.670 -0.231
O -0.122 -1.524 -0.186
C -0.546 0.470 -2.173
C 2.582 -2.824 1.695
C -3.228 1.792 0.142
C 0.741 0.339 -1.392
H -0.952 -0.521 -2.369
H -2.682 -0.294 -0.386
S -1.496 2.967 -1.319
C -1.537 1.247 -1.356
H -0.319 0.970 -3.112
C 1.795 -1.602 1.822
C 1.847 -0.537 0.771
C -2.786 3.039 -0.198
O 1.741 0.976 -1.621
H 2.802 -0.557 0.243
H -3.153 3.992 0.143
H 1.782 0.460 1.216
C -2.506 0.762 -0.520
H 0.889 -1.645 2.414
H 3.209 -2.958 0.823
SMILES: O=C(Cc1cccs1)C(=O)C[C@H]1CO1